Reaction enthalpies from bond strengths, calculated (isolated molecules, 298.15 K, bond dissociation enthalpies in kJ/mol, from a machine-learned potential, ±1.8 kJ/mol)

OCCOCCc1ccccc1 + hydrogen sulfide, S -> OCCS + (2-hydroxyethyl)benzene, OCCc1ccccc1
Broken: C-O in OCCOCCc1ccccc1 367, S-H in hydrogen sulfide, S 380
Formed: C-S in OCCS 320, O-H in (2-hydroxyethyl)benzene, OCCc1ccccc1 443
ΔH = 747 - 763 = -16 kJ/mol

OCCOCF + hydrogen fluoride, F -> FCOCF + methanol, CO
Broken: C-C in OCCOCF 363, F-H in hydrogen fluoride, F 570
Formed: C-F in FCOCF 487, C-H in methanol, CO 402
ΔH = 933 - 889 = 44 kJ/mol

OCCOCO + methane, C -> methanol, CO + CCOCO
Broken: O-C in OCCOCO 404, C-H in methane, C 438
Formed: O-C in methanol, CO 384, C-H in CCOCO 429
ΔH = 842 - 813 = 29 kJ/mol

OCOCO + chloromethane, CCl -> COCO + OCCl
Broken: O-C in OCOCO 369, C-Cl in chloromethane, CCl 350
Formed: O-C in COCO 346, C-Cl in OCCl 348
ΔH = 719 - 694 = 25 kJ/mol